Reaction thermochemistry (calculated, isolated molecules, 298.15 K, ±1.7 to 4 kJ/mol):

reaction: heat of reaction (kJ/mol)
- ClCC1CC1 + ClCl -> ClCC1(Cl)CC1 + Cl: -120
- ClCC1CC1 + [H][H] -> CCCCCl: -152
- ClCC1CC1 + O -> OCC1CC1 + Cl: 25
- ClCC1CC1 + C -> CC1CC1 + CCl: 20
- ClCC1CC1Oc1ccccc1 + ClCl -> ClC(Cl)C1CC1Oc1ccccc1 + Cl: -111
- ClCC1CC1Oc1ccccc1 + O[N+](=O)[O-] -> O=[N+]([O-])c1cccc(OC2CC2CCl)c1 + O: -128
- ClCC1CC1Oc1ccccc1 + [H][H] -> CC(CCl)COc1ccccc1: -156
- ClCC1CC1Oc1ccccc1 + C -> CC1CC1Oc1ccccc1 + CCl: 18
- Clc1ccc(C2CC2)cc1 + O[N+](=O)[O-] -> O=[N+]([O-])c1cc(Cl)ccc1C1CC1 + O: -110
- Clc1ccc(C2CC2)cc1 + ClCl -> Clc1ccc(C2CC2Cl)cc1 + Cl: -114
- Clc1ccc(C2CC2)cc1 + ClCl -> Clc1ccc(C2(Cl)CC2)cc1 + Cl: -118
- Clc1ccc(C2CC2)cc1 + ClCl -> Clc1ccc(C2CC2)c(Cl)c1 + Cl: -119
- Clc1ccc(C2CC2Oc2ccccc2)cc1 + ClCl -> Clc1ccc(C2C(Cl)C2Oc2ccccc2)cc1 + Cl: -109
- Clc1ccc(C2CC2Oc2ccccc2)cc1 + ClCl -> Clc1ccc(C2CC2Oc2cccc(Cl)c2)cc1 + Cl: -124
- Clc1ccc(C2CC2Oc2ccccc2)cc1 + [H][H] -> CC(Cc1ccc(Cl)cc1)Oc1ccccc1: -155
- Clc1ccc(C2CC2Oc2ccccc2)cc1 + ClCl -> Clc1ccc(OC2CC2c2ccc(Cl)cc2)cc1 + Cl: -121
- FC(F)(F)OC1CC1Br + ClCl -> FC(F)(F)OC1(Cl)CC1Br + Cl: -101
- FC(F)(F)OC1CC1Br + N -> NC1CC1OC(F)(F)F + Br: 1
- FC(F)(F)OC1CC1Br -> FC(F)(F)OC1=CC1 + Br: 175
- FC(F)(F)OC1CC1Br + [H][H] -> CC(CBr)OC(F)(F)F: -178
- FC(F)(F)c1ccc(C2CC2CCl)cc1 + ClCl -> FC(F)(F)c1ccc(C2CC2C(Cl)Cl)cc1 + Cl: -112
- FC(F)(F)c1ccc(C2CC2CCl)cc1 + ClCl -> FC(F)(F)c1ccc(C2CC2CCl)cc1Cl + Cl: -110
- FC(F)(F)c1ccc(C2CC2CCl)cc1 + C -> Cc1ccc(C2CC2CCl)cc1 + FC(F)F: 24
- FC(F)(F)c1ccc(C2CC2CCl)cc1 + O -> OCC1CC1c1ccc(C(F)(F)F)cc1 + Cl: 24
- FC(F)(F)c1ccc(C2CC2c2ccco2)cc1 + [H][H] -> CC(Cc1ccco1)c1ccc(C(F)(F)F)cc1: -150
- FC(F)(F)c1ccc(C2CC2c2ccco2)cc1 + ClCl -> FC(F)(F)c1ccc(C2CC2c2cc(Cl)co2)cc1 + Cl: -109
- FC(F)(F)c1ccc(C2CC2c2ccco2)cc1 + ClCl -> FC(F)(F)c1ccc(C2(Cl)CC2c2ccco2)cc1 + Cl: -119
- FC(F)(F)c1ccc(C2CC2c2ccco2)cc1 + ClCl -> FC(F)(F)c1ccc(C2CC2c2ccco2)cc1Cl + Cl: -112
- FC(F)(F)c1ccc(C2CC2c2cccs2)cc1 + ClCl -> FC(F)(F)c1ccc(C2CC2c2cccs2)cc1Cl + Cl: -112
- FC(F)(F)c1ccc(C2CC2c2cccs2)cc1 + C -> Cc1ccc(C2CC2c2cccs2)cc1 + FC(F)F: 23
- FC(F)(F)c1ccc(C2CC2c2cccs2)cc1 + ClCl -> FC(F)(F)c1ccc(C2CC2(Cl)c2cccs2)cc1 + Cl: -119
- FC(F)(F)c1ccc(C2CC2c2cccs2)cc1 + [H][H] -> CC(Cc1cccs1)c1ccc(C(F)(F)F)cc1: -150